**Calculated conformers (isolated molecules, atoms numbered as in the SMILES, hydrogens last, from a machine-learned potential, ±0.4 kJ/mol)**

C[C@H]1C=C1C(=O)O

conformer	shape	relative energy (kJ/mol)
1	C3-C4-C5-O6 177°; C4-C5-O7-H13 -180°	0.00
2	C3-C4-C5-O6 -3°; C4-C5-O7-H13 -180°	0.56
3	C3-C4-C5-O6 177°; C4-C5-O7-H13 0°	14.37
4	C3-C4-C5-O6 -2°; C4-C5-O7-H13 0°	14.42

C[C@H]1C=C1C(N)=O

conformer	shape	relative energy (kJ/mol)
1	C3-C4-C5-N6 178°; C4-C5-N6-H13 180°	0.00
2	C3-C4-C5-N6 -10°; C4-C5-N6-H13 -10°	1.71

C[C@H]1C=C1C1CCC1

conformer	shape	relative energy (kJ/mol)
1	C3-C4-C5-C6 -132°	0.00
2	C3-C4-C5-C6 -107°	1.53
3	C3-C4-C5-C6 131°	1.63
4	C3-C4-C5-C6 -104°	3.74

C[C@H]1C=C1[C@H]1CO1

conformer	shape	relative energy (kJ/mol)
1	C3-C4-C5-C6 147°	0.00
2	C3-C4-C5-C6 -66°	4.32

C[C@H]1C=C1[C@@H]1CO1

conformer	shape	relative energy (kJ/mol)
1	C3-C4-C5-C6 -149°	0.00
2	C3-C4-C5-C6 66°	3.87

C[C@H]1C=C1C=O

conformer	shape	relative energy (kJ/mol)
1	C3-C4-C5-O6 177°	0.00
2	C3-C4-C5-O6 -1°	6.04